**Conformers of N[C@H]1CCOC[C@@H](N)CC1 (calculated, gas phase, atoms numbered as in the SMILES, hydrogens last, ±0.4 kJ/mol)**

| conformer | shape | ΔE (kJ/mol) |
| --- | --- | --- |
| 1 | H11-N1-C2-C3 59°; C6-C7-N8-H21 72° | 0.00 |
| 2 | H11-N1-C2-C3 -175°; C6-C7-N8-H21 73° | 3.21 |
| 3 | H11-N1-C2-C3 59°; C6-C7-N8-H21 179° | 3.42 |
| 4 | H11-N1-C2-C3 174°; C6-C7-N8-H21 -179° | 6.71 |
| 5 | H11-N1-C2-C3 65°; C6-C7-N8-H21 -64° | 7.06 |